**Conformers, calculated (gas phase, atoms numbered as in the SMILES, hydrogens last, ±0.4 kJ/mol)**

**CCOC(=O)[C@@H](N)NC(C)=O**

| conformer | shape | relative energy (kJ/mol) |
| --- | --- | --- |
| 1 | C1-C2-O3-C4 -81°; C2-O3-C4-O5 -7°; O3-C4-C6-N7 -166°; C4-C6-N7-H18 -54°; C4-C6-N8-C9 -55° | 0.00 |
| 2 | C1-C2-O3-C4 82°; C2-O3-C4-O5 4°; O3-C4-C6-N7 -146°; C4-C6-N7-H18 -35°; C4-C6-N8-C9 92° | 1.08 |
| 3 | C1-C2-O3-C4 82°; C2-O3-C4-O5 1°; O3-C4-C6-N7 63°; C4-C6-N7-H18 -54°; C4-C6-N8-C9 78° | 1.68 |
| 4 | C1-C2-O3-C4 83°; C2-O3-C4-O5 1°; O3-C4-C6-N7 61°; C4-C6-N7-H18 -172°; C4-C6-N8-C9 86° | 1.70 |
| 5 | C1-C2-O3-C4 -178°; C2-O3-C4-O5 0°; O3-C4-C6-N7 64°; C4-C6-N7-H18 -54°; C4-C6-N8-C9 85° | 2.27 |

**CCOC(=O)[C@@H](N)O**

| conformer | shape | relative energy (kJ/mol) |
| --- | --- | --- |
| 1 | C1-C2-O3-C4 180°; C2-O3-C4-O5 2°; O3-C4-C6-N7 91°; C4-C6-N7-H15 -178°; C4-C6-O8-H17 -34°; hydrogen bond O8-H···O5 2.22 Å | 0.00 |
| 2 | C1-C2-O3-C4 81°; C2-O3-C4-O5 4°; O3-C4-C6-N7 90°; C4-C6-N7-H15 64°; C4-C6-O8-H17 -33°; hydrogen bond O8-H···O5 2.22 Å | 0.13 |
| 3 | C1-C2-O3-C4 -83°; C2-O3-C4-O5 1°; O3-C4-C6-N7 89°; C4-C6-N7-H15 -178°; C4-C6-O8-H17 -33°; hydrogen bond O8-H···O5 2.21 Å | 0.76 |
| 4 | C1-C2-O3-C4 81°; C2-O3-C4-O5 3°; O3-C4-C6-N7 71°; C4-C6-N7-H15 -67°; C4-C6-O8-H17 -30°; hydrogen bond O8-H···O5 2.19 Å | 6.83 |
| 5 | C1-C2-O3-C4 178°; C2-O3-C4-O5 1°; O3-C4-C6-N7 69°; C4-C6-N7-H15 -67°; C4-C6-O8-H17 -29°; hydrogen bond O8-H···O5 2.18 Å | 7.01 |

**CCOC(=O)[C@@H](N)OC**

| conformer | shape | relative energy (kJ/mol) |
| --- | --- | --- |
| 1 | C1-C2-O3-C4 -179°; C2-O3-C4-O5 1°; O3-C4-C6-N7 127°; C4-C6-N7-H16 56°; C4-C6-O8-C9 65° | 0.00 |
| 2 | C1-C2-O3-C4 -179°; C2-O3-C4-O5 -1°; O3-C4-C6-N7 -44°; C4-C6-N7-H16 59°; C4-C6-O8-C9 71° | 0.12 |
| 3 | C1-C2-O3-C4 83°; C2-O3-C4-O5 1°; O3-C4-C6-N7 -44°; C4-C6-N7-H16 178°; C4-C6-O8-C9 70° | 0.26 |
| 4 | C1-C2-O3-C4 -177°; C2-O3-C4-O5 0°; O3-C4-C6-N7 143°; C4-C6-N7-H16 50°; C4-C6-O8-C9 76° | 0.32 |
| 5 | C1-C2-O3-C4 180°; C2-O3-C4-O5 -1°; O3-C4-C6-N7 145°; C4-C6-N7-H16 171°; C4-C6-O8-C9 -63° | 1.02 |

**CCOC(=O)[C@@H](N)S**

| conformer | shape | relative energy (kJ/mol) |
| --- | --- | --- |
| 1 | C1-C2-O3-C4 178°; C2-O3-C4-O5 -3°; O3-C4-C6-N7 141°; C4-C6-N7-H15 166°; C4-C6-S8-H17 -58° | 0.00 |
| 2 | C1-C2-O3-C4 83°; C2-O3-C4-O5 -2°; O3-C4-C6-N7 141°; C4-C6-N7-H15 47°; C4-C6-S8-H17 -58° | 0.59 |
| 3 | C1-C2-O3-C4 81°; C2-O3-C4-O5 4°; O3-C4-C6-N7 -32°; C4-C6-N7-H15 176°; C4-C6-S8-H17 63° | 7.79 |
| 4 | C1-C2-O3-C4 -179°; C2-O3-C4-O5 2°; O3-C4-C6-N7 -32°; C4-C6-N7-H15 176°; C4-C6-S8-H17 63° | 7.94 |
| 5 | C1-C2-O3-C4 83°; C2-O3-C4-O5 -1°; O3-C4-C6-N7 141°; C4-C6-N7-H15 168°; C4-C6-S8-H17 147° | 9.15 |

**CCOC(=O)[C@@H](N)S(C)(=O)=O**

| conformer | shape | relative energy (kJ/mol) |
| --- | --- | --- |
| 1 | C1-C2-O3-C4 82°; C2-O3-C4-O5 4°; O3-C4-C6-N7 -19°; C4-C6-N7-H18 50°; C4-C6-S8-C9 70° | 0.00 |
| 2 | C1-C2-O3-C4 -178°; C2-O3-C4-O5 -3°; O3-C4-C6-N7 139°; C4-C6-N7-H18 167°; C4-C6-S8-C9 -62° | 1.47 |
| 3 | C1-C2-O3-C4 -83°; C2-O3-C4-O5 0°; O3-C4-C6-N7 -19°; C4-C6-N7-H18 171°; C4-C6-S8-C9 68° | 1.51 |
| 4 | C1-C2-O3-C4 -82°; C2-O3-C4-O5 -8°; O3-C4-C6-N7 147°; C4-C6-N7-H18 12°; C4-C6-S8-C9 -78° | 7.21 |
| 5 | C1-C2-O3-C4 -172°; C2-O3-C4-O5 -4°; O3-C4-C6-N7 167°; C4-C6-N7-H18 -78°; C4-C6-S8-C9 -178° | 10.40 |

**CN(C)[C@@H](N)C(=O)OCBr**

| conformer | shape | relative energy (kJ/mol) |
| --- | --- | --- |
| 1 | C1-N2-C4-N5 -67°; N2-C4-N5-H18 73°; N2-C4-C6-O7 84°; C4-C6-O8-C9 176°; C6-O8-C9-Br10 -86° | 0.00 |
| 2 | C1-N2-C4-N5 -174°; N2-C4-N5-H18 67°; N2-C4-C6-O7 124°; C4-C6-O8-C9 -179°; C6-O8-C9-Br10 -85° | 3.90 |
| 3 | C1-N2-C4-N5 -70°; N2-C4-N5-H18 -38°; N2-C4-C6-O7 -92°; C4-C6-O8-C9 -175°; C6-O8-C9-Br10 176° | 6.08 |
| 4 | C1-N2-C4-N5 -70°; N2-C4-N5-H18 75°; N2-C4-C6-O7 81°; C4-C6-O8-C9 175°; C6-O8-C9-Br10 180° | 9.24 |
| 5 | C1-N2-C4-N5 -70°; N2-C4-N5-H18 163°; N2-C4-C6-O7 -132°; C4-C6-O8-C9 -180°; C6-O8-C9-Br10 -180° | 11.23 |